# Cactus cut from germanium, Ge28H36, heated, 1.5 ps at each temperature, computed

temperature (K),bonds left from before heating,pieces,outcome
300,100%,1,holds its shape
700,100%,1,holds its shape
1100,100%,1,holds its shape
1600,100%,1,holds its shape
2200,93%,2,loses a piece

Pieces at the end of 2200 K: Ge28H34 and H2 (hydrogen)